Calculated forces (eV/Å, ±0.009) and positions (Å), a distorted molecule. Atoms in the order of the SMILES, hydrogens last

## C=CO[C@@H](/C=C\C(N)=O)c1ccc(OC)cc1

Energy above the relaxed shape: 6.485 eV

atom Fx Fy Fz x y z
C1 1.610 1.880 -6.507 1.472 -0.490 -3.004
C2 1.348 -1.031 4.604 2.508 -0.757 -2.281
O3 2.873 0.447 -2.506 2.315 -1.046 -0.853
C4 -2.735 -3.109 -3.199 1.061 -1.039 -0.297
C5 0.578 -1.167 3.673 1.226 -1.856 0.902
C6 -1.152 2.014 0.562 0.487 -2.886 1.440
C7 6.467 -1.488 3.453 -0.921 -3.274 0.862
N8 -8.863 3.622 -10.806 -1.222 -4.483 1.368
O9 -3.090 1.478 -2.855 -1.372 -2.695 -0.044
C10 -1.419 0.738 0.556 0.481 0.316 -0.149
C11 5.386 -7.994 -1.555 -0.899 0.540 -0.145
C12 -10.980 7.949 0.976 -1.256 1.703 0.147
C13 5.091 -3.627 0.640 -0.587 2.856 0.441
O14 -1.170 1.160 -0.915 -0.920 4.047 0.805
C15 -5.253 2.745 2.222 -2.255 4.211 0.579
C16 -3.219 11.466 2.528 0.802 2.552 0.577
C17 7.901 -11.631 -2.782 1.207 1.458 0.224
H18 -1.838 -0.034 1.040 0.486 -0.332 -2.766
H19 -0.532 -1.222 3.285 1.702 -0.141 -4.185
H20 -1.746 0.164 -0.235 3.620 -0.824 -2.452
H21 1.438 2.654 1.074 0.338 -1.825 -0.953
H22 -0.731 -0.395 -0.465 2.139 -1.559 1.481
H23 0.386 0.395 -1.764 0.648 -3.251 2.510
H24 4.349 -4.804 8.491 -0.901 -4.902 2.046
H25 2.296 0.565 1.678 -2.116 -4.867 0.875
H26 -1.113 -0.011 -0.212 -1.460 -0.353 -0.284
H27 3.499 0.360 0.344 -2.541 1.756 0.081
H28 1.967 0.183 0.850 -2.826 3.992 -0.396
H29 1.065 0.605 -1.087 -2.883 3.630 1.361
H30 0.215 -1.578 -0.788 -2.467 5.306 0.875
H31 -1.024 -1.148 -0.364 1.503 3.391 0.890
H32 -1.607 0.813 0.066 2.332 1.194 0.255